**Reaction energies (calculated, gas phase, 298.15 K, ±0.4 kcal/mol)**

| reaction | ΔH (kcal/mol) |
| --- | --- |
| N#CC=CN + methane, C -> C=CN + acetonitrile, CC#N | 8.5 |